Calculated positions (pm), a relaxed molecule. Atoms in the order of the SMILES, hydrogens last

Positions:
O1 40.3 -434.1 48.2
C2 78.9 -443.2 -65.7
O3 112.4 -561.8 -121.4
C4 95.7 -332.3 -160.7
C5 67.0 -206.5 -122.8
C6 80.7 -92.4 -209.9
C7 52.7 35.6 -175.7
C8 4.9 81.4 -47.8
C9 -20.0 211.9 -23.8
C10 -67.4 265.2 100.8
C11 -96.8 392.9 139.5
C12 -139.7 385.2 275.4
C13 -133.2 253.9 309.1
O14 -89.6 179.3 204.4
H15 98.4 -628.1 -52.8
H16 131.2 -355.9 -260.0
H17 32.2 -192.3 -21.4
H18 116.0 -112.1 -310.4
H19 67.4 112.3 -251.0
H20 -11.7 9.8 31.7
H21 -4.0 285.0 -102.2
H22 -88.5 480.6 77.9
H23 -171.1 465.8 339.2
H24 -155.2 199.9 399.2

SMILES: O=C(O)/C=C/C=C\C=C\c1ccco1